# Computed deprotonation enthalpies of O=C(NCN(c1cccc(O)c1)C1CCSC1F)n1nccn1 (isolated molecules, 298.15 K, from a machine-learned potential, ±0.03 eV)

ion formed	atom	deprotonation enthalpy (eV)
O=C([N-]CN(c1cccc(O)c1)C1CCSC1F)n1nccn1	N	14.769
O=C(NCN(c1cccc([O-])c1)C1CCSC1F)n1nccn1	O	14.815